**Enthalpies of homolysis (computed, gas phase, 298.15 K, from a machine-learned potential, ±0.5 kcal/mol)**

C=CCNC(=O)OCN:

| bond | radicals formed | enthalpy of homolysis (kcal/mol) |
| --- | --- | --- |
| C-C | [CH]=C + [CH2]NC(=O)OCN | 92.1 |
| C-N | [CH2]C=C + [NH]C(=O)OCN | 79.7 |
| C-N | C=CC[NH] + NCO[C]=O | 100.4 |
| C-O | C=CCN[C]=O + NC[O] | 98.4 |
| C-O | C=CCNC([O])=O + [CH2]N | 87.1 |
| C-N | [CH2]OC(=O)NCC=C + [NH2] | 90.3 |
| C-H | [CH]=CCNC(=O)OCN + [H] | 111.5 |
| C-H | C=[C]CNC(=O)OCN + [H] | 109.0 |
| C-H | C=C[CH]NC(=O)OCN + [H] | 79.1 |
| N-H | C=CC[N]C(=O)OCN + [H] | 107.5 |
| C-H | C=CCNC(=O)O[CH]N + [H] | 97.1 |
| N-H | C=CCNC(=O)OC[NH] + [H] | 103.6 |

C=CC(CN)OC=N:

| bond | radicals formed | enthalpy of homolysis (kcal/mol) |
| --- | --- | --- |
| C-C | [CH]=C + N=CO[CH]CN | 98.7 |
| C-C | C=C[CH]OC=N + [CH2]N | 67.3 |
| C-N | [CH2]C(C=C)OC=N + [NH2] | 87.2 |
| C-O | C=C[CH]CN + N=C[O] | 68.9 |
| C-O | C=CC([O])CN + [CH]=N | 97.4 |
| C-H | [CH]=CC(CN)OC=N + [H] | 111.4 |
| C-H | C=[C]C(CN)OC=N + [H] | 109.3 |
| C-H | C=C[C](CN)OC=N + [H] | 85.3 |
| C-H | C=CC([CH]N)OC=N + [H] | 92.4 |
| N-H | C=CC(C[NH])OC=N + [H] | 100.6 |
| C-H | C=CC(CN)O[C]=N + [H] | 100.1 |
| N-H | C=CC(CN)OC=[N] + [H] | 98.2 |

OCCc1cc([SiH3])on1:

| bond | radicals formed | enthalpy of homolysis (kcal/mol) |
| --- | --- | --- |
| C-O | [OH] + [CH2]Cc1cc([SiH3])on1 | 96.5 |
| C-C | [CH2]O + [CH2]c1cc([SiH3])on1 | 79.9 |
| C-C | [CH2]CO + [SiH3]c1c[c]no1 | 111.3 |
| C-Si | OCCc1c[c]on1 + [SiH3] | 105.7 |
| O-H | [O]CCc1cc([SiH3])on1 + [H] | 106.6 |
| C-H | O[CH]Cc1cc([SiH3])on1 + [H] | 95.1 |
| C-H | OC[CH]c1cc([SiH3])on1 + [H] | 92.3 |
| C-H | OCCc1[c]c([SiH3])on1 + [H] | 120.9 |
| Si-H | OCCc1cc([SiH2])on1 + [H] | 90.9 |

CN(CN)C(=O)CS:

| bond | radicals formed | enthalpy of homolysis (kcal/mol) |
| --- | --- | --- |
| C-N | [CH3] + NC[N]C(=O)CS | 88.9 |
| C-N | C[N]C(=O)CS + [CH2]N | 85.3 |
| C-N | [CH2]N(C)C(=O)CS + [NH2] | 81.1 |
| C-N | C[N]CN + O=[C]CS | 90.5 |
| C-C | CN([C]=O)CN + [CH2]S | 78.3 |
| C-S | [CH2]C(=O)N(C)CN + [SH] | 70.5 |
| C-H | [CH2]N(CN)C(=O)CS + [H] | 91.6 |
| C-H | CN([CH]N)C(=O)CS + [H] | 91.4 |
| N-H | CN(C[NH])C(=O)CS + [H] | 101.3 |
| C-H | CN(CN)C(=O)[CH]S + [H] | 84.0 |
| S-H | CN(CN)C(=O)C[S] + [H] | 87.1 |